## Heats of reaction (computed, gas phase, 298.15 K, from a machine-learned potential, ±2 kJ/mol)

reaction: type | heat of reaction (kJ/mol)
- FC(F)C=CS + hydrogen, [H][H] ⇌ FC(F)CCS: hydrogenation of the C=C bond | -126
- FC(F)C=CS + hydrogen chloride, Cl ⇌ FC(F)CC(S)Cl: addition of hydrogen chloride to the C=C bond | -57
- FC(F)C=CS + water, O ⇌ OC(CS)C(F)F: addition of water to the C=C bond | -41
- FC(F)C=CS + hydrogen bromide, Br ⇌ FC(F)CC(S)Br: addition of hydrogen bromide to the C=C bond | -63
- FC(F)C=CS + chlorine, ClCl ⇌ FC(F)(Cl)C=CS + hydrogen chloride, Cl: chlorination of a saturated carbon | -123
- FC(F)C=CS + 1,3-butadiene, C=CC=C ⇌ FC(F)C1CC=CCC1S: Diels-Alder reaction with 1,3-butadiene | -175
- FC(F)C=CS + hydrogen bromide, Br ⇌ FC(F)C(Br)CS: addition of hydrogen bromide to the C=C bond | -64
- FC(F)C=CS + hydrogen chloride, Cl ⇌ FC(F)C(Cl)CS: addition of hydrogen chloride to the C=C bond | -56
- OCCC=CS + methane, C ⇌ CCC=CS + methanol, CO: exchange of groups with methane | 29
- OCCC=CS + bromine, BrBr ⇌ OCCC(Br)C(S)Br: addition of bromine to the C=C bond | -106
- OCCC=CS + hydrogen chloride, Cl ⇌ OCCC(Cl)CS: addition of hydrogen chloride to the C=C bond | -61
- OCCC=CS + hydrogen bromide, Br ⇌ OCCCC(S)Br: addition of hydrogen bromide to the C=C bond | -57
- OCCC=CS + hydrogen chloride, Cl ⇌ OCCCC(S)Cl: addition of hydrogen chloride to the C=C bond | -47
- OCCC=CS + hydrogen bromide, Br ⇌ OCCC(Br)CS: addition of hydrogen bromide to the C=C bond | -69
- OCCC=CS + 1,3-butadiene, C=CC=C ⇌ OCCC1CC=CCC1S: Diels-Alder reaction with 1,3-butadiene | -160
- OCCC=CS ⇌ C=CC=CS + water, O: loss of water | 23
- SC=CS + 1,3-butadiene, C=CC=C ⇌ SC1CC=CCC1S: Diels-Alder reaction with 1,3-butadiene | -165
- SC=CS + bromine, BrBr ⇌ SC(Br)C(S)Br: addition of bromine to the C=C bond | -93
- SC=CS + hydrogen, [H][H] ⇌ SCCS: hydrogenation of the C=C bond | -114
- SC=CS + water, O ⇌ OC(S)CS: addition of water to the C=C bond | -44
- SC=CS + hydrogen chloride, Cl ⇌ SCC(S)Cl: addition of hydrogen chloride to the C=C bond | -47
- SC=CS + hydrogen bromide, Br ⇌ SCC(S)Br: addition of hydrogen bromide to the C=C bond | -58
- SC=Cc1ccco1 + methane, C ⇌ C=CS + 2-methylfuran, Cc1ccco1: exchange of groups with methane | 30
- SC=Cc1ccco1 + hydrogen bromide, Br ⇌ SC(Br)Cc1ccco1: addition of hydrogen bromide to the C=C bond | -46
- SC=Cc1ccco1 + hydrogen bromide, Br ⇌ SCC(Br)c1ccco1: addition of hydrogen bromide to the C=C bond | -54
- SC=Cc1ccco1 + 1,3-butadiene, C=CC=C ⇌ SC1CC=CCC1c1ccco1: Diels-Alder reaction with 1,3-butadiene | -155
- SC=Cc1ccco1 + hydrogen chloride, Cl ⇌ SCC(Cl)c1ccco1: addition of hydrogen chloride to the C=C bond | -43
- SC=Cc1ccco1 + nitric acid, O[N+](=O)[O-] ⇌ O=[N+]([O-])c1ccc(C=CS)o1 + water, O: nitration of the aromatic ring with nitric acid | -110
- SC=Cc1ccco1 + water, O ⇌ OC(S)Cc1ccco1: addition of water to the C=C bond | -34
- SC=Cc1ccco1 + chlorine, ClCl ⇌ SC=Cc1cc(Cl)co1 + hydrogen chloride, Cl: chlorination of the aromatic ring | -109